Computed bonds broken and formed (isolated molecules, 298.15 K, bond dissociation enthalpies in kJ/mol, ±3 kJ/mol):

C=C(C)COCC(C)(C)C + bromine (BrBr) → CC(C)(C)COCBr + C=C(C)Br; broken C-C in C=C(C)COCC(C)(C)C 399, Br-Br in bromine (BrBr) 192; formed C-Br in CC(C)(C)COCBr 291, C-Br in C=C(C)Br 331; ΔH 591 - 622 = -31 kJ/mol

COC(=O)c1csc(C(F)(F)F)n1 + hydrogen peroxide (OO) → COC(=O)O + Oc1csc(C(F)(F)F)n1; broken C-C in COC(=O)c1csc(C(F)(F)F)n1 448, O-O in hydrogen peroxide (OO) 210; formed C-O in COC(=O)O 468, C-O in Oc1csc(C(F)(F)F)n1 482; ΔH 658 - 950 = -292 kJ/mol

O=C1C=CC(=O)C(c2ccc(Cl)cc2)=C1 + hydrogen fluoride (F) → O=C1C=CC(=O)C(c2ccc(F)cc2)=C1 + hydrogen chloride (Cl); broken C-Cl in O=C1C=CC(=O)C(c2ccc(Cl)cc2)=C1 406, F-H in hydrogen fluoride (F) 570; formed C-F in O=C1C=CC(=O)C(c2ccc(F)cc2)=C1 530, Cl-H in hydrogen chloride (Cl) 431; ΔH 976 - 961 = 15 kJ/mol